# Computed bond lengths and angles of C=C[C@@H](S/C=C/CO)[C@H]1CO1 (gas phase, atoms numbered as in the SMILES, hydrogens last)

| bond | length (Å) |
| --- | --- |
| C1=C2 | 1.333 |
| C2-C3 | 1.500 |
| C3-S4 | 1.823 |
| S4-C5 | 1.749 |
| C5=C6 | 1.335 |
| C6-C7 | 1.494 |
| C7-O8 | 1.423 |
| C3-C9 | 1.509 |
| C9-C10 | 1.459 |
| C10-O11 | 1.435 |
| O11-C9 | 1.427 |

| angle | value (degrees) |
| --- | --- |
| C1-C2-C3 | 124.9 |
| C2-C3-S4 | 110.4 |
| C2-C3-C9 | 113.0 |
| S4-C3-C9 | 115.2 |
| C3-S4-C5 | 101.6 |
| S4-C5-C6 | 122.7 |
| C5-C6-C7 | 121.9 |
| C6-C7-O8 | 111.6 |
| C3-C9-C10 | 124.2 |
| C3-C9-O11 | 117.7 |
| C10-C9-O11 | 59.6 |
| C9-C10-O11 | 59.1 |
| C10-O11-C9 | 61.3 |